## Geometry and vibrations of CC(=O)N[C@@H](NC(=O)c1ccccc1)C(C)C, C13H18N2O2 (computed, gas phase, Å, at the energy minimum)

35
CC(=O)N[C@@H](NC(=O)c1ccccc1)C(C)C C13H18N2O2
C 1.4576 -2.5488 -0.7621
H -1.8862 1.4664 4.3283
H -1.3304 -5.1913 -1.1606
H 1.3593 -0.3269 0.5653
H -0.8158 2.0139 -1.3884
H -0.9464 3.9367 0.2068
C -0.7380 1.2354 2.5589
C 0.2751 1.4732 0.3671
H -1.7648 1.3560 0.7985
C -0.3037 -0.7382 -0.5252
H 2.2452 -1.8116 -0.6865
C 0.0846 2.3510 -0.8723
C -0.5504 -4.4520 -1.0483
O 0.3541 1.0975 3.0831
N -0.8770 1.5444 1.2361
C -0.8832 -3.1167 -0.8656
H 2.8280 -4.1793 -1.0032
C 1.7895 -3.8854 -0.9533
H -2.8613 1.5809 2.8428
H 1.0451 -5.8767 -1.2402
H -1.9133 -2.7918 -0.8442
H 1.1193 1.8523 0.9412
H 0.7983 4.1556 0.0835
H -2.2546 0.0148 3.4015
N 0.6123 0.0914 0.0394
H 1.3759 1.1972 -2.1928
H 1.1540 2.8815 -2.6664
C 1.2727 2.2122 -1.8152
O -1.4118 -0.3480 -0.8711
C -2.0264 1.0774 3.3246
C 0.7864 -4.8380 -1.0911
H -0.2250 4.4388 -1.3241
C -0.0885 3.8052 -0.4488
C 0.1189 -2.1602 -0.7116
H 2.2006 2.4833 -1.3062

Harmonic vibrations (cm^-1): 16, 31, 37, 41, 54, 74, 101, 104, 152, 182, 208, 218, 236, 258, 303, 334, 379, 391, 410, 416, 449, 485, 497, 524, 549, 595, 613, 625, 660, 702, 721, 728, 815, 847, 864, 910, 936, 940, 950, 973, 975, 996, 1010, 1013, 1017, 1039, 1056, 1060, 1101, 1123, 1160, 1169, 1175, 1195, 1198, 1209, 1264, 1302, 1312, 1332, 1351, 1365, 1386, 1402, 1406, 1414, 1424, 1478, 1481, 1494, 1495, 1497, 1509, 1519, 1523, 1533, 1553, 1629, 1652, 1718, 1748, 3029, 3032, 3056, 3064, 3098, 3102, 3111, 3128, 3130, 3133, 3163, 3181, 3188, 3198, 3208, 3214, 3608, 3639
Zero-point energy: 776.9 kJ/mol
Entropy at 298.15 K (vibrations below 60 cm^-1 counted as 60): 569.3 J/(mol K)
Rotational constants (GHz): 0.715, 0.274, 0.233